Reaction thermochemistry, calculated (isolated molecules, 298.15 K, ±3 kJ/mol)

reaction: type | ΔH (kJ/mol)
- CC(=O)NC1COC(C)C1 + ClCl (chlorine) -> CC1CC(NC(=O)CCl)CO1 + Cl (hydrogen chloride): chlorination of a saturated carbon | -113
- CC(=O)NC1COC(C)C1 + C (methane) -> CC (ethane) + CC1CC(NC=O)CO1: exchange of groups with methane | 37
- CC(=O)NC1COC(C)C1 + ClCl (chlorine) -> CC(=O)NC1CC(C)OC1Cl + Cl (hydrogen chloride): chlorination of a saturated carbon | -149
- CC(=O)NC1COC(C)C1 + O (water) -> CC(=O)O (acetic acid) + CC1CC(N)CO1: hydrolysis of the C(=O)-N bond | 24
- CC(=O)NC1COC(CO)C1 + ClCl (chlorine) -> O=C(CCl)NC1COC(CO)C1 + Cl (hydrogen chloride): chlorination of a saturated carbon | -103
- CC(=O)NC1COC(CO)C1 + O (water) -> CC(=O)O (acetic acid) + NC1COC(CO)C1: hydrolysis of the C(=O)-N bond | 27
- CC(=O)NC1COC(CO)C1 -> C=C1CC(NC(C)=O)CO1 + O (water): loss of water | 29
- CC(=O)NC1COC(CO)C1 + C (methane) -> CC(=O)NC1COC(C)C1 + CO (methanol): exchange of groups with methane | 37
- CC(=O)NC1COC(Cc2ccccc2)C1 + ClCl (chlorine) -> CC(=O)NC1COC(Cc2ccccc2Cl)C1 + Cl (hydrogen chloride): chlorination of the aromatic ring | -114
- CC(=O)NC1COC(Cc2ccccc2)C1 + O[N+](=O)[O-] (nitric acid) -> CC(=O)NC1COC(Cc2cccc([N+](=O)[O-])c2)C1 + O (water): nitration of the aromatic ring with nitric acid | -119
- CC(=O)NC1COC(Cc2ccccc2)C1 + C (methane) -> CC (ethane) + O=CNC1COC(Cc2ccccc2)C1: exchange of groups with methane | 38
- CC(=O)NC1COC(Cc2ccccc2)C1 + ClCl (chlorine) -> CC(=O)NC1CC(Cc2ccccc2)OC1Cl + Cl (hydrogen chloride): chlorination of a saturated carbon | -139